Electron affinities of radicals, calculated (isolated molecules, 298.15 K, from a machine-learned potential, ±3 kJ/mol)

radical: anion, electron affinity (kJ/mol)
CCC1C[C](SC)C(=O)O1: CCC1C[C-](SC)C(=O)O1, 173
CC(C[S])c1cnnc(C(=O)Nc2cncs2)c1N: CC(C[S-])c1cnnc(C(=O)Nc2cncs2)c1N, 290
CC(CS)c1cnnc(C(=O)[N]c2cncs2)c1N: CC(CS)c1cnnc(C(=O)[N-]c2cncs2)c1N, 311
CC(CS)c1cnnc(C(=O)Nc2cncs2)c1[NH]: CC(CS)c1cnnc(C(=O)Nc2cncs2)c1[NH-], 328
[CH2]C(=O)OC1CC(Cc2ccccc2)CCC1=O: [CH2-]C(=O)OC1CC(Cc2ccccc2)CCC1=O, 204
CC(=O)O[C]1CC(Cc2ccccc2)CCC1=O: CC(=O)O[C-]1CC(Cc2ccccc2)CCC1=O, 178
CC(=O)OC1CC(Cc2ccccc2)C[CH]C1=O: CC(=O)OC1CC(Cc2ccccc2)C[CH-]C1=O, 186
CC(C)c1cc2ccc(C([O])=O)cc2o1: CC(C)c1cc2ccc(C(=O)[O-])cc2o1, 344
CSC1C[N]CNC1F: CSC1C[N-]CNC1F, 145
[CH2]C(=O)N(C(=O)OC(=O)O)C(=O)C1(O)C(C#N)NCN1C#N: [CH2-]C(=O)N(C(=O)OC(=O)O)C(=O)C1(O)C(C#N)NCN1C#N, 335
CC(=O)N(C(=O)OC(=O)O)C(=O)C1([O])C(C#N)NCN1C#N: CC(=O)N(C(=O)OC(=O)O)C(=O)C1([O-])C(C#N)NCN1C#N, 474
CC(=O)N(C(=O)OC(=O)O)C(=O)C1(O)[C](C#N)NCN1C#N: CC(=O)N(C(=O)OC(=O)O)C(=O)C1(O)[C-](C#N)NCN1C#N, 289
CC(=O)N(C(=O)OC(=O)O)C(=O)C1(O)C(C#N)[N]CN1C#N: CC(=O)N(C(=O)OC(=O)O)C(=O)C1(O)C(C#N)[N-]CN1C#N, 322